**Enthalpies of homolysis (computed, isolated molecules, 298.15 K, from a machine-learned potential, ±0.02 eV)**

CC(=O)C1COC(Cl)C1:

{"bond": "C-H", "radicals_formed": "CC(=O)C1[CH]C(Cl)OC1 + hydrogen atom ([H])", "enthalpy_of_homolysis_ev": 4.245}
{"bond": "C-H", "radicals_formed": "CC(=O)C1CO[C](Cl)C1 + hydrogen atom ([H])", "enthalpy_of_homolysis_ev": 4.203}
{"bond": "C-H", "radicals_formed": "CC(=O)C1[CH]OC(Cl)C1 + hydrogen atom ([H])", "enthalpy_of_homolysis_ev": 4.173}
{"bond": "C-H", "radicals_formed": "[CH2]C(=O)C1COC(Cl)C1 + hydrogen atom ([H])", "enthalpy_of_homolysis_ev": 4.166}
{"bond": "C-H", "radicals_formed": "CC(=O)[C]1COC(Cl)C1 + hydrogen atom ([H])", "enthalpy_of_homolysis_ev": 3.859}
{"bond": "C-C", "radicals_formed": "methyl radical ([CH3]) + O=[C]C1COC(Cl)C1", "enthalpy_of_homolysis_ev": 3.697}
{"bond": "C-Cl", "radicals_formed": "CC(=O)C1C[CH]OC1 + chlorine atom ([Cl])", "enthalpy_of_homolysis_ev": 3.637}
{"bond": "C-C", "radicals_formed": "acetyl radical (C[C]=O) + ClC1C[CH]CO1", "enthalpy_of_homolysis_ev": 3.512}

CC(=O)C1COC(S(C)(=O)=O)C1:

{"bond": "C-H", "radicals_formed": "[CH2]S(=O)(=O)C1CC(C(C)=O)CO1 + hydrogen atom ([H])", "enthalpy_of_homolysis_ev": 4.541}
{"bond": "C-H", "radicals_formed": "CC(=O)C1[CH]C(S(C)(=O)=O)OC1 + hydrogen atom ([H])", "enthalpy_of_homolysis_ev": 4.271}
{"bond": "C-H", "radicals_formed": "[CH2]C(=O)C1COC(S(C)(=O)=O)C1 + hydrogen atom ([H])", "enthalpy_of_homolysis_ev": 4.179}
{"bond": "C-H", "radicals_formed": "CC(=O)C1[CH]OC(S(C)(=O)=O)C1 + hydrogen atom ([H])", "enthalpy_of_homolysis_ev": 4.158}
{"bond": "C-H", "radicals_formed": "CC(=O)C1CO[C](S(C)(=O)=O)C1 + hydrogen atom ([H])", "enthalpy_of_homolysis_ev": 4.144}
{"bond": "C-H", "radicals_formed": "CC(=O)[C]1COC(S(C)(=O)=O)C1 + hydrogen atom ([H])", "enthalpy_of_homolysis_ev": 3.888}
{"bond": "C-C", "radicals_formed": "methyl radical ([CH3]) + CS(=O)(=O)C1CC([C]=O)CO1", "enthalpy_of_homolysis_ev": 3.698}
{"bond": "C-C", "radicals_formed": "acetyl radical (C[C]=O) + CS(=O)(=O)C1C[CH]CO1", "enthalpy_of_homolysis_ev": 3.546}
{"bond": "C-S", "radicals_formed": "CC(=O)C1COC([S](=O)=O)C1 + methyl radical ([CH3])", "enthalpy_of_homolysis_ev": 3.081}
{"bond": "C-S", "radicals_formed": "CC(=O)C1C[CH]OC1 + C[S](=O)=O", "enthalpy_of_homolysis_ev": 2.991}

CC(=O)NC1CC(C(C)(C)C)CO1:

{"bond": "N-H", "radicals_formed": "CC(=O)[N]C1CC(C(C)(C)C)CO1 + hydrogen atom ([H])", "enthalpy_of_homolysis_ev": 4.635}
{"bond": "C-H", "radicals_formed": "[CH2]C(C)(C)C1COC(NC(C)=O)C1 + hydrogen atom ([H])", "enthalpy_of_homolysis_ev": 4.404}
{"bond": "C-H", "radicals_formed": "CC(=O)NC1[CH]C(C(C)(C)C)CO1 + hydrogen atom ([H])", "enthalpy_of_homolysis_ev": 4.303}
{"bond": "C-H", "radicals_formed": "[CH2]C(=O)NC1CC(C(C)(C)C)CO1 + hydrogen atom ([H])", "enthalpy_of_homolysis_ev": 4.264}
{"bond": "C-H", "radicals_formed": "CC(=O)NC1C[C](C(C)(C)C)CO1 + hydrogen atom ([H])", "enthalpy_of_homolysis_ev": 4.185}
{"bond": "C-N", "radicals_formed": "acetyl radical (C[C]=O) + CC(C)(C)C1COC([NH])C1", "enthalpy_of_homolysis_ev": 4.152}
{"bond": "C-N", "radicals_formed": "CC([NH])=O + CC(C)(C)C1C[CH]OC1", "enthalpy_of_homolysis_ev": 4.114}
{"bond": "C-H", "radicals_formed": "CC(=O)NC1CC(C(C)(C)C)[CH]O1 + hydrogen atom ([H])", "enthalpy_of_homolysis_ev": 4.067}
{"bond": "C-H", "radicals_formed": "CC(=O)N[C]1CC(C(C)(C)C)CO1 + hydrogen atom ([H])", "enthalpy_of_homolysis_ev": 4.028}
{"bond": "C-C", "radicals_formed": "methyl radical ([CH3]) + CC(C)(C)C1COC(N[C]=O)C1", "enthalpy_of_homolysis_ev": 3.815}
{"bond": "C-C", "radicals_formed": "C[C](C)C1COC(NC(C)=O)C1 + methyl radical ([CH3])", "enthalpy_of_homolysis_ev": 3.755}
{"bond": "C-C", "radicals_formed": "CC(=O)NC1C[CH]CO1 + tert-butyl radical (C[C](C)C)", "enthalpy_of_homolysis_ev": 3.651}

CC(=O)NC1CC(C(C)=O)CO1:

{"bond": "N-H", "radicals_formed": "CC(=O)[N]C1CC(C(C)=O)CO1 + hydrogen atom ([H])", "enthalpy_of_homolysis_ev": 4.704}
{"bond": "C-H", "radicals_formed": "CC(=O)NC1[CH]C(C(C)=O)CO1 + hydrogen atom ([H])", "enthalpy_of_homolysis_ev": 4.347}
{"bond": "C-H", "radicals_formed": "[CH2]C(=O)NC1CC(C(C)=O)CO1 + hydrogen atom ([H])", "enthalpy_of_homolysis_ev": 4.308}
{"bond": "C-N", "radicals_formed": "acetyl radical (C[C]=O) + CC(=O)C1COC([NH])C1", "enthalpy_of_homolysis_ev": 4.247}
{"bond": "C-N", "radicals_formed": "CC([NH])=O + CC(=O)C1C[CH]OC1", "enthalpy_of_homolysis_ev": 4.198}
{"bond": "C-H", "radicals_formed": "[CH2]C(=O)C1COC(NC(C)=O)C1 + hydrogen atom ([H])", "enthalpy_of_homolysis_ev": 4.164}
{"bond": "C-H", "radicals_formed": "CC(=O)N[C]1CC(C(C)=O)CO1 + hydrogen atom ([H])", "enthalpy_of_homolysis_ev": 4.106}
{"bond": "C-H", "radicals_formed": "CC(=O)NC1CC(C(C)=O)[CH]O1 + hydrogen atom ([H])", "enthalpy_of_homolysis_ev": 3.993}
{"bond": "C-H", "radicals_formed": "CC(=O)NC1C[C](C(C)=O)CO1 + hydrogen atom ([H])", "enthalpy_of_homolysis_ev": 3.924}
{"bond": "C-C", "radicals_formed": "methyl radical ([CH3]) + CC(=O)C1COC(N[C]=O)C1", "enthalpy_of_homolysis_ev": 3.831}
{"bond": "C-C", "radicals_formed": "CC(=O)NC1CC([C]=O)CO1 + methyl radical ([CH3])", "enthalpy_of_homolysis_ev": 3.751}
{"bond": "C-C", "radicals_formed": "CC(=O)NC1C[CH]CO1 + acetyl radical (C[C]=O)", "enthalpy_of_homolysis_ev": 3.616}

CC(=O)NC1CC(C(C)C)CO1:

{"bond": "N-H", "radicals_formed": "CC(=O)[N]C1CC(C(C)C)CO1 + hydrogen atom ([H])", "enthalpy_of_homolysis_ev": 4.692}
{"bond": "C-H", "radicals_formed": "[CH2]C(C)C1COC(NC(C)=O)C1 + hydrogen atom ([H])", "enthalpy_of_homolysis_ev": 4.425}
{"bond": "C-H", "radicals_formed": "CC(=O)NC1[CH]C(C(C)C)CO1 + hydrogen atom ([H])", "enthalpy_of_homolysis_ev": 4.301}
{"bond": "C-H", "radicals_formed": "[CH2]C(=O)NC1CC(C(C)C)CO1 + hydrogen atom ([H])", "enthalpy_of_homolysis_ev": 4.264}
{"bond": "C-H", "radicals_formed": "C[C](C)C1COC(NC(C)=O)C1 + hydrogen atom ([H])", "enthalpy_of_homolysis_ev": 4.240}
{"bond": "C-H", "radicals_formed": "CC(=O)NC1C[C](C(C)C)CO1 + hydrogen atom ([H])", "enthalpy_of_homolysis_ev": 4.238}
{"bond": "C-N", "radicals_formed": "acetyl radical (C[C]=O) + CC(C)C1COC([NH])C1", "enthalpy_of_homolysis_ev": 4.150}
{"bond": "C-N", "radicals_formed": "CC([NH])=O + CC(C)C1C[CH]OC1", "enthalpy_of_homolysis_ev": 4.105}
{"bond": "C-H", "radicals_formed": "CC(=O)NC1CC(C(C)C)[CH]O1 + hydrogen atom ([H])", "enthalpy_of_homolysis_ev": 4.099}
{"bond": "C-H", "radicals_formed": "CC(=O)N[C]1CC(C(C)C)CO1 + hydrogen atom ([H])", "enthalpy_of_homolysis_ev": 4.026}
{"bond": "C-C", "radicals_formed": "C[CH]C1COC(NC(C)=O)C1 + methyl radical ([CH3])", "enthalpy_of_homolysis_ev": 3.835}
{"bond": "C-C", "radicals_formed": "methyl radical ([CH3]) + CC(C)C1COC(N[C]=O)C1", "enthalpy_of_homolysis_ev": 3.817}
{"bond": "C-C", "radicals_formed": "CC(=O)NC1C[CH]CO1 + isopropyl radical (C[CH]C)", "enthalpy_of_homolysis_ev": 3.766}

CC(=O)NC1CC(C(F)(F)F)CO1:

{"bond": "C-F", "radicals_formed": "CC(=O)NC1CC([C](F)F)CO1 + fluorine atom ([F])", "enthalpy_of_homolysis_ev": 5.550}
{"bond": "N-H", "radicals_formed": "CC(=O)[N]C1CC(C(F)(F)F)CO1 + hydrogen atom ([H])", "enthalpy_of_homolysis_ev": 4.723}
{"bond": "C-H", "radicals_formed": "CC(=O)NC1C[C](C(F)(F)F)CO1 + hydrogen atom ([H])", "enthalpy_of_homolysis_ev": 4.355}
{"bond": "C-H", "radicals_formed": "CC(=O)NC1[CH]C(C(F)(F)F)CO1 + hydrogen atom ([H])", "enthalpy_of_homolysis_ev": 4.308}
{"bond": "C-C", "radicals_formed": "CC(=O)NC1C[CH]CO1 + F[C](F)F", "enthalpy_of_homolysis_ev": 4.304}
{"bond": "C-H", "radicals_formed": "[CH2]C(=O)NC1CC(C(F)(F)F)CO1 + hydrogen atom ([H])", "enthalpy_of_homolysis_ev": 4.270}
{"bond": "C-N", "radicals_formed": "acetyl radical (C[C]=O) + [NH]C1CC(C(F)(F)F)CO1", "enthalpy_of_homolysis_ev": 4.187}
{"bond": "C-H", "radicals_formed": "CC(=O)NC1CC(C(F)(F)F)[CH]O1 + hydrogen atom ([H])", "enthalpy_of_homolysis_ev": 4.137}
{"bond": "C-N", "radicals_formed": "CC([NH])=O + FC(F)(F)C1C[CH]OC1", "enthalpy_of_homolysis_ev": 4.137}
{"bond": "C-H", "radicals_formed": "CC(=O)N[C]1CC(C(F)(F)F)CO1 + hydrogen atom ([H])", "enthalpy_of_homolysis_ev": 4.082}
{"bond": "C-C", "radicals_formed": "methyl radical ([CH3]) + O=[C]NC1CC(C(F)(F)F)CO1", "enthalpy_of_homolysis_ev": 3.836}

CC(=O)NC1CC(C(N)=O)CO1:

{"bond": "N-H", "radicals_formed": "CC(=O)NC1CC(C([NH])=O)CO1 + hydrogen atom ([H])", "enthalpy_of_homolysis_ev": 4.905}
{"bond": "N-H", "radicals_formed": "CC(=O)[N]C1CC(C(N)=O)CO1 + hydrogen atom ([H])", "enthalpy_of_homolysis_ev": 4.697}
{"bond": "C-N", "radicals_formed": "CC(=O)NC1CC([C]=O)CO1 + amino radical ([NH2])", "enthalpy_of_homolysis_ev": 4.385}
{"bond": "C-H", "radicals_formed": "[CH2]C(=O)NC1CC(C(N)=O)CO1 + hydrogen atom ([H])", "enthalpy_of_homolysis_ev": 4.271}
{"bond": "C-H", "radicals_formed": "CC(=O)NC1[CH]C(C(N)=O)CO1 + hydrogen atom ([H])", "enthalpy_of_homolysis_ev": 4.238}
{"bond": "C-N", "radicals_formed": "acetyl radical (C[C]=O) + [NH]C1CC(C(N)=O)CO1", "enthalpy_of_homolysis_ev": 4.225}
{"bond": "C-N", "radicals_formed": "CC([NH])=O + NC(=O)C1C[CH]OC1", "enthalpy_of_homolysis_ev": 4.173}
{"bond": "C-H", "radicals_formed": "CC(=O)NC1C[C](C(N)=O)CO1 + hydrogen atom ([H])", "enthalpy_of_homolysis_ev": 4.065}
{"bond": "C-H", "radicals_formed": "CC(=O)N[C]1CC(C(N)=O)CO1 + hydrogen atom ([H])", "enthalpy_of_homolysis_ev": 4.038}
{"bond": "C-H", "radicals_formed": "CC(=O)NC1CC(C(N)=O)[CH]O1 + hydrogen atom ([H])", "enthalpy_of_homolysis_ev": 4.001}
{"bond": "C-C", "radicals_formed": "methyl radical ([CH3]) + NC(=O)C1COC(N[C]=O)C1", "enthalpy_of_homolysis_ev": 3.830}
{"bond": "C-C", "radicals_formed": "CC(=O)NC1C[CH]CO1 + N[C]=O", "enthalpy_of_homolysis_ev": 3.801}

CC(=O)NC1CC(C2CC2)CO1:

{"bond": "C-H", "radicals_formed": "CC(=O)NC1CC(C2[CH]C2)CO1 + hydrogen atom ([H])", "enthalpy_of_homolysis_ev": 4.723}
{"bond": "N-H", "radicals_formed": "CC(=O)[N]C1CC(C2CC2)CO1 + hydrogen atom ([H])", "enthalpy_of_homolysis_ev": 4.635}
{"bond": "C-H", "radicals_formed": "CC(=O)NC1CC([C]2CC2)CO1 + hydrogen atom ([H])", "enthalpy_of_homolysis_ev": 4.620}
{"bond": "C-H", "radicals_formed": "CC(=O)NC1[CH]C(C2CC2)CO1 + hydrogen atom ([H])", "enthalpy_of_homolysis_ev": 4.291}
{"bond": "C-H", "radicals_formed": "[CH2]C(=O)NC1CC(C2CC2)CO1 + hydrogen atom ([H])", "enthalpy_of_homolysis_ev": 4.264}
{"bond": "C-C", "radicals_formed": "CC(=O)NC1C[CH]CO1 + [CH]1CC1", "enthalpy_of_homolysis_ev": 4.229}
{"bond": "C-N", "radicals_formed": "acetyl radical (C[C]=O) + [NH]C1CC(C2CC2)CO1", "enthalpy_of_homolysis_ev": 4.150}
{"bond": "C-H", "radicals_formed": "CC(=O)NC1C[C](C2CC2)CO1 + hydrogen atom ([H])", "enthalpy_of_homolysis_ev": 4.136}
{"bond": "C-H", "radicals_formed": "CC(=O)NC1CC(C2CC2)[CH]O1 + hydrogen atom ([H])", "enthalpy_of_homolysis_ev": 4.112}
{"bond": "C-N", "radicals_formed": "CC([NH])=O + [CH]1CC(C2CC2)CO1", "enthalpy_of_homolysis_ev": 4.105}
{"bond": "C-H", "radicals_formed": "CC(=O)N[C]1CC(C2CC2)CO1 + hydrogen atom ([H])", "enthalpy_of_homolysis_ev": 4.028}
{"bond": "C-C", "radicals_formed": "methyl radical ([CH3]) + O=[C]NC1CC(C2CC2)CO1", "enthalpy_of_homolysis_ev": 3.816}